Calculated geometry (isolated molecules, Å, at the energy minimum)

**Nc1csc(CS[C@H]2CCCSCC2)c1, C11H17NS3**

Rotational constants (GHz): 0.589, 0.284, 0.256

32
C11H17NS3
H -2.17 2.05 3.27
H 2.95 -2.62 0.74
H -3.30 -0.15 -1.68
N -1.79 4.06 1.27
C 0.90 -1.99 1.02
C -2.30 0.67 0.02
C -2.16 1.82 2.21
H 3.74 -0.11 -1.74
C 2.93 -0.63 -1.24
S -2.45 0.22 1.67
C 1.60 -0.23 -1.88
H 0.37 -1.22 1.58
H -0.65 -2.37 -0.40
H 3.12 -1.70 -1.36
H 1.59 0.84 -2.06
H -1.45 4.35 2.17
H -2.57 -1.34 -0.62
H 0.23 0.16 -0.28
H 0.64 -2.95 1.47
H 2.65 -1.78 2.25
H 0.94 -2.68 -1.05
C 0.37 -1.98 -0.42
S -1.03 -0.37 -2.21
S 3.08 -0.26 0.52
C -2.43 -0.35 -1.06
C 2.40 -1.79 1.19
C -1.97 2.68 1.16
C -2.05 2.01 -0.09
H -1.91 2.50 -1.05
H -1.20 4.44 0.54
C 0.36 -0.59 -1.07
H 1.55 -0.72 -2.86

**Nc1cscc1NC(=O)N[C@H]1C[C@H]2CCN[C@H]2C1, C12H18N4OS**

Rotational constants (GHz): 1.316, 0.125, 0.120

36
C12H18N4OS
C 0.23 1.29 -1.24
N 1.07 -1.45 2.04
C -2.16 3.28 -3.21
H 0.02 1.95 -0.39
H -1.88 3.28 -4.27
H 0.01 -0.81 -1.66
N 0.94 -2.04 4.77
C 0.96 -1.18 0.70
H 0.99 -1.05 4.97
H 0.24 -1.45 2.60
H -2.45 -0.77 -1.43
C 3.24 -2.69 2.01
C -1.80 0.98 -2.62
C -0.42 -0.08 -0.98
H 3.52 -2.62 0.98
C -2.92 2.00 -2.87
H -0.75 -0.14 1.08
H -3.50 2.16 -1.96
C -0.50 1.83 -2.47
C 2.06 -2.48 4.01
H 0.12 1.73 -3.37
H -3.60 1.70 -3.66
N -0.24 -0.61 0.35
H -2.34 0.76 -0.54
H 0.88 -2.53 5.65
S 4.20 -3.56 3.14
H -0.30 3.88 -2.53
C -1.88 0.16 -1.33
H 1.31 1.21 -1.36
H -2.73 4.19 -3.01
C 3.12 -3.22 4.43
C 2.12 -2.18 2.61
H 3.32 -3.58 5.43
O 1.84 -1.42 -0.11
H -1.70 0.30 -3.47
N -1.01 3.19 -2.31

**Nc1cscc1NC(=O)N[C@H]1C[C@H]2CCN[C@@H]2C1, C12H18N4OS**

Rotational constants (GHz): 1.126, 0.150, 0.143

36
C12H18N4OS
H -0.27 1.11 2.83
C 2.10 1.45 1.36
H 0.49 4.15 1.97
C 3.10 2.54 1.01
C -2.30 -3.30 -2.55
S -3.42 -4.32 -0.49
H -1.68 -3.84 -4.39
C -2.91 -4.44 -2.12
C -0.22 1.18 1.74
H -2.02 -0.54 -2.60
N -1.69 -1.04 -1.79
H 3.08 3.91 2.72
C 0.80 2.22 1.33
H -1.22 1.37 1.36
C 0.36 -0.15 1.14
H -3.06 -5.36 -2.67
H 2.27 1.15 2.41
N -0.53 -0.82 0.21
C -0.96 -0.24 -0.93
H 0.50 -0.86 1.95
N -1.81 -3.02 -3.83
C -2.26 -2.30 -1.53
C 2.51 3.74 1.81
H 3.07 2.74 -0.06
O -0.72 0.92 -1.23
H 2.56 4.66 1.22
H 2.46 -0.62 0.66
H 0.60 2.49 0.29
H -2.98 -2.15 0.55
H -0.66 -1.81 0.31
C -2.84 -2.72 -0.36
C 1.76 0.21 0.55
H 1.66 0.46 -0.50
H 4.13 2.33 1.29
N 1.11 3.37 2.16
H -0.97 -2.46 -3.81

**Nc1cscc1NC(=O)N[C@H]1C[C@@H]2CCN[C@H]2C1, C12H18N4OS**

Rotational constants (GHz): 1.391, 0.131, 0.125

36
C12H18N4OS
H 0.02 2.01 1.31
C -0.00 1.81 -1.79
H 0.75 0.42 1.16
H 0.17 -0.79 -1.43
N 2.04 3.42 -1.88
C -1.25 -1.25 -0.04
N -1.13 -3.00 2.59
N -1.10 -2.59 -0.35
H 3.48 2.55 0.97
H 0.32 3.57 -0.62
C -0.51 1.01 -0.56
C -2.49 -4.58 -0.39
C 2.63 2.99 0.45
C 0.93 2.82 -1.16
C -1.82 -3.61 0.29
C -1.83 -3.82 1.71
C 3.07 3.74 -0.84
S -3.13 -5.77 0.65
H 1.76 4.26 -2.37
H 2.13 3.67 1.13
H -2.71 -5.35 3.02
H -0.76 -2.80 -1.27
O -1.92 -0.86 0.90
H -1.51 1.31 -0.27
H -0.83 2.23 -2.36
H -1.33 -2.02 2.41
H 0.58 1.17 -2.46
C 0.49 1.32 0.61
N -0.60 -0.40 -0.90
H 4.04 3.38 -1.19
H 3.15 4.81 -0.66
C 1.64 1.98 -0.11
C -2.53 -4.95 2.03
H -1.31 -3.23 3.56
H -2.64 -4.65 -1.46
H 2.20 1.22 -0.66